Reaction energies, computed (gas phase, 298.15 K, from a machine-learned potential, ±0.6 kcal/mol)

reaction: type; heat of reaction (kcal/mol)
- N#CCC1C=CCCC1 + Br -> N#CCC1CCCC(Br)C1: addition of hydrogen bromide to the C=C bond; -18.7
- NC(=O)C1C=CCCC1 + O -> NC(=O)C1CCCC(O)C1: addition of water to the C=C bond; -11.3
- NC(=O)C1CC=CCC1 + Br -> NC(=O)C1CCC(Br)CC1: addition of hydrogen bromide to the C=C bond; -18.2
- NC1CCC=CC1Cl + O -> NC1CCC=CC1O + Cl: exchange of chlorine for hydroxyl; 4.8
- NCC1C=CCCC1 + C -> CC1C=CCCC1 + CN: exchange of groups with methane; 4.4
- NCC1CC=CCC1 + O -> NCC1CCCC(O)C1: addition of water to the C=C bond; -10.7